# Calculated geometry of C=C[C@@H](C=O)C[C@H](C=C)CCl, C9H13ClO (gas phase, Å, at the energy minimum)

Rotational constants (GHz): 1.118, 0.556, 0.485

24
C=C[C@@H](C=O)C[C@H](C=C)CCl C9H13ClO
C 1.4912 2.1128 2.4181
C 0.5942 2.0381 1.4360
C 0.0134 0.7517 0.9144
C -1.4284 0.7023 1.3805
O -2.3894 0.7986 0.6579
C 0.1534 0.6449 -0.6004
C -0.3603 -0.6737 -1.1848
C 0.3006 -1.8553 -0.5359
C -0.3553 -2.8310 0.0909
C -0.0886 -0.7548 -2.6816
Cl -0.9012 0.5485 -3.5963
H 1.8692 3.0640 2.7629
H 1.8750 1.2204 2.8950
H 0.2247 2.9461 0.9708
H 0.5260 -0.0766 1.4128
H -1.5525 0.6045 2.4742
H 1.2118 0.7598 -0.8527
H -0.3821 1.4703 -1.0695
H -1.4374 -0.7384 -1.0277
H 1.3856 -1.8932 -0.5923
H 0.1672 -3.6628 0.5411
H -1.4349 -2.8183 0.1670
H -0.4577 -1.6915 -3.0878
H 0.9755 -0.6665 -2.8927